Electron affinities of radicals, computed (gas phase, 298.15 K, from a machine-learned potential, ±0.02 eV)

radical	anion	electron affinity (eV)
C#CC1CCN([S])CC1	C#CC1CCN([S-])CC1	1.462
C#CC1CCN(NC([CH2])=O)CC1	C#CC1CCN(NC([CH2-])=O)CC1	1.747
C#CC1CCN(OC([CH2])=O)CC1	C#CC1CCN(OC([CH2-])=O)CC1	1.819
C#CC1CCN([N]C(C)=O)CC1	C#CC1CCN([N-]C(C)=O)CC1	2.005
[C]#CC1CCN(N(C)C)CC1	[C-]#CC1CCN(N(C)C)CC1	3.037
[C]#CC1CCN(SC)CC1	[C-]#CC1CCN(SC)CC1	3.143
[C]#CC1CCN(S)CC1	[C-]#CC1CCN(S)CC1	3.153
[C]#CC1CCN(OC(C)=O)CC1	[C-]#CC1CCN(OC(C)=O)CC1	3.193
[C]#CC1CCN(F)CC1	[C-]#CC1CCN(F)CC1	3.214
[C]#CC1CCN(NC(C)=O)CC1	[C-]#CC1CCN(NC(C)=O)CC1	3.313